## Computed bond lengths and angles (gas phase, atoms numbered as in the SMILES, hydrogens last)

### CC(=O)Nc1ccc(OC(C)=O)cc1

| bond | length (Å) |
| --- | --- |
| C1-C2 | 1.511 |
| C2=O3 | 1.215 |
| C2-N4 | 1.370 |
| N4-C5 | 1.406 |
| C5:C6 | 1.397 |
| C6:C7 | 1.385 |
| C7:C8 | 1.387 |
| C8-O9 | 1.393 |
| O9-C10 | 1.362 |
| C10-C11 | 1.498 |
| C10=O12 | 1.198 |
| C8:C13 | 1.382 |
| C13:C14 | 1.391 |
| C14:C5 | 1.394 |

| angle | value (degrees) |
| --- | --- |
| C1-C2-O3 | 122.2 |
| C1-C2-N4 | 113.8 |
| O3-C2-N4 | 123.9 |
| C2-N4-C5 | 128.6 |
| N4-C5-C6 | 117.0 |
| N4-C5-C14 | 123.4 |
| C6-C5-C14 | 119.6 |
| C5-C6-C7 | 121.0 |
| C6-C7-C8 | 118.9 |
| C7-C8-O9 | 121.6 |
| C7-C8-C13 | 120.8 |
| O9-C8-C13 | 117.5 |
| C8-O9-C10 | 118.1 |
| O9-C10-C11 | 109.8 |

### CC(=O)Nc1ccc([S@](C)=O)cc1

| bond | length (Å) |
| --- | --- |
| C1-C2 | 1.510 |
| C2=O3 | 1.214 |
| C2-N4 | 1.373 |
| N4-C5 | 1.403 |
| C5:C6 | 1.397 |
| C6:C7 | 1.386 |
| C7:C8 | 1.387 |
| C8-S9 | 1.788 |
| S9-C10 | 1.800 |
| S9=O11 | 1.481 |
| C8:C12 | 1.389 |
| C12:C13 | 1.389 |
| C13:C5 | 1.398 |

| angle | value (degrees) |
| --- | --- |
| C1-C2-O3 | 122.4 |
| C1-C2-N4 | 113.7 |
| O3-C2-N4 | 123.9 |
| C2-N4-C5 | 128.8 |
| N4-C5-C6 | 117.0 |
| N4-C5-C13 | 123.2 |
| C6-C5-C13 | 119.8 |
| C5-C6-C7 | 120.7 |
| C6-C7-C8 | 119.2 |
| C7-C8-S9 | 118.3 |
| C7-C8-C12 | 120.5 |
| S9-C8-C12 | 121.1 |
| C8-S9-C10 | 96.4 |
| C8-S9-O11 | 106.9 |

### CC(=O)Oc1ccc(-c2ccc(F)cc2)cc1

| bond | length (Å) |
| --- | --- |
| C1-C2 | 1.498 |
| C2=O3 | 1.198 |
| C2-O4 | 1.364 |
| O4-C5 | 1.391 |
| C5:C6 | 1.387 |
| C6:C7 | 1.388 |
| C7:C8 | 1.398 |
| C8-C9 | 1.478 |
| C9:C10 | 1.397 |
| C10:C11 | 1.389 |
| C11:C12 | 1.382 |
| C12-F13 | 1.343 |
| C12:C14 | 1.382 |
| C14:C15 | 1.389 |
| C8:C16 | 1.396 |
| C16:C17 | 1.389 |
| C17:C5 | 1.384 |
| C15:C9 | 1.397 |

| angle | value (degrees) |
| --- | --- |
| C1-C2-O3 | 126.2 |
| C1-C2-O4 | 109.9 |
| O3-C2-O4 | 124.0 |
| C2-O4-C5 | 118.3 |
| O4-C5-C6 | 121.6 |
| O4-C5-C17 | 117.1 |
| C6-C5-C17 | 121.1 |
| C5-C6-C7 | 119.0 |
| C6-C7-C8 | 121.3 |
| C7-C8-C9 | 120.9 |
| C7-C8-C16 | 118.4 |
| C9-C8-C16 | 120.7 |
| C8-C9-C10 | 120.7 |
| C8-C9-C15 | 120.9 |

### CC(=O)Oc1ccc(C(C)C)cc1

| bond | length (Å) |
| --- | --- |
| C1-C2 | 1.498 |
| C2=O3 | 1.198 |
| C2-O4 | 1.362 |
| O4-C5 | 1.394 |
| C5:C6 | 1.382 |
| C6:C7 | 1.392 |
| C7:C8 | 1.392 |
| C8-C9 | 1.511 |
| C9-C10 | 1.527 |
| C9-C11 | 1.528 |
| C8:C12 | 1.397 |
| C12:C13 | 1.387 |
| C13:C5 | 1.387 |

| angle | value (degrees) |
| --- | --- |
| C1-C2-O3 | 126.1 |
| C1-C2-O4 | 109.9 |
| O3-C2-O4 | 124.0 |
| C2-O4-C5 | 117.6 |
| O4-C5-C6 | 117.6 |
| O4-C5-C13 | 121.1 |
| C6-C5-C13 | 121.1 |
| C5-C6-C7 | 119.1 |
| C6-C7-C8 | 121.3 |
| C7-C8-C9 | 120.8 |
| C7-C8-C12 | 118.1 |
| C9-C8-C12 | 121.0 |
| C8-C9-C10 | 111.6 |
| C8-C9-C11 | 111.2 |

### CC(=O)Oc1ccc(CCl)cc1

| bond | length (Å) |
| --- | --- |
| C1-C2 | 1.497 |
| C2=O3 | 1.197 |
| C2-O4 | 1.365 |
| O4-C5 | 1.390 |
| C5:C6 | 1.385 |
| C6:C7 | 1.389 |
| C7:C8 | 1.392 |
| C8-C9 | 1.492 |
| C9-Cl10 | 1.800 |
| C8:C11 | 1.394 |
| C11:C12 | 1.387 |
| C12:C5 | 1.387 |

| angle | value (degrees) |
| --- | --- |
| C1-C2-O3 | 126.3 |
| C1-C2-O4 | 109.8 |
| O3-C2-O4 | 123.9 |
| C2-O4-C5 | 118.1 |
| O4-C5-C6 | 117.1 |
| O4-C5-C12 | 121.4 |
| C6-C5-C12 | 121.4 |
| C5-C6-C7 | 119.2 |
| C6-C7-C8 | 120.6 |
| C7-C8-C9 | 120.4 |
| C7-C8-C11 | 119.1 |
| C9-C8-C11 | 120.5 |
| C8-C9-Cl10 | 111.4 |
| C8-C11-C12 | 120.9 |